Computed reaction energies (gas phase, 298.15 K, from a machine-learned potential, ±0.6 kcal/mol)

reaction: type | heat of reaction (kcal/mol) | ΔG (kcal/mol)
- CC(N=O)C1CCC1 + hydrogen, [H][H] → CCC(C)C(C)N=O: opening of the four-membered ring with hydrogen | -33.9 | -26.1
- CC(N=O)C1CCC1 + methane, C → methylcyclobutane, CC1CCC1 + CCN=O: exchange of groups with methane | 5.5 | 3.8
- CC(N=O)C1CCC1 + chlorine, ClCl → CC(N=O)C1CCC1Cl + hydrogen chloride, Cl: chlorination of a saturated carbon | -32.1 | -31.5
- CC(N=O)C1CCC1 + hydrogen, [H][H] → CCCCC(C)N=O: opening of the four-membered ring with hydrogen | -33.1 | -26.3
- CC(N=O)C1CCC1 + chlorine, ClCl → CC(N=O)C1CC(Cl)C1 + hydrogen chloride, Cl: chlorination of a saturated carbon | -31.7 | -31.2
- CC(N=O)C1CO1 + methane, C → ethane, CC + O=NCC1CO1: exchange of groups with methane | 5.8 | 5.0
- CC(N=O)C1CO1 + chlorine, ClCl → CC(N=O)C1OC1Cl + hydrogen chloride, Cl: chlorination of a saturated carbon | -30.1 | -29.5
- CC(N=O)C1CO1 + water, O → CC(N=O)C(O)CO: opening of the epoxide with water | -23.1 | -11.7
- CC(N=O)C1CO1 + chlorine, ClCl → O=NC(CCl)C1CO1 + hydrogen chloride, Cl: chlorination of a saturated carbon | -25.5 | -24.8
- CC(N=O)OC(F)(F)F + methane, C → ethane, CC + O=NCOC(F)(F)F: exchange of groups with methane | 8.1 | 7.3
- CC(N=O)OC(F)(F)F + chlorine, ClCl → CC(Cl)(N=O)OC(F)(F)F + hydrogen chloride, Cl: chlorination of a saturated carbon | -24.7 | -23.7
- CC(N=O)OC(F)(F)F + chlorine, ClCl → O=NC(CCl)OC(F)(F)F + hydrogen chloride, Cl: chlorination of a saturated carbon | -23.9 | -23.3